## Reaction thermochemistry (calculated, isolated molecules, 298.15 K, from a machine-learned potential, ±0.02 eV)

{"reaction": "COCSCC#N + O = COCSCC(N)=O", "reaction_enthalpy_ev": -0.860}
{"reaction": "COCSCC#N + C = C#N + CCSCOC", "reaction_enthalpy_ev": 0.323}
{"reaction": "COCSCC#N + OO = COCS(=O)CC#N + O", "reaction_enthalpy_ev": -2.023}
{"reaction": "COCSCC#N + C = CC#N + COCSC", "reaction_enthalpy_ev": -0.009}
{"reaction": "COCSCC#N + ClCl = COC(Cl)SCC#N + Cl", "reaction_enthalpy_ev": -1.262}
{"reaction": "COCSCC#N + ClCl = N#CCSCOCCl + Cl", "reaction_enthalpy_ev": -1.305}
{"reaction": "COCSCC(=O)O + CO = COCSCC(=O)OC + O", "reaction_enthalpy_ev": -0.241}
{"reaction": "COCSCC(=O)O + OO = COCS(=O)CC(=O)O + O", "reaction_enthalpy_ev": -2.159}
{"reaction": "COCSCC(=O)O + CN = CNC(=O)CSCOC + O", "reaction_enthalpy_ev": -0.392}
{"reaction": "COCSCC(=O)O + ClCl = COCSC(Cl)C(=O)O + Cl", "reaction_enthalpy_ev": -1.036}
{"reaction": "COCSCC(=O)O + ClCl = O=C(O)CSCOCCl + Cl", "reaction_enthalpy_ev": -1.405}
{"reaction": "COCSCC(=O)O + C = CCSCOC + O=CO", "reaction_enthalpy_ev": 0.328}
{"reaction": "COCSCC(=O)O = COCSC + O=C=O", "reaction_enthalpy_ev": -0.369}
{"reaction": "COCSCC(=O)O + C = CC(=O)O + COCSC", "reaction_enthalpy_ev": 0.025}